## Geometry (calculated, isolated molecules, Å, at the energy minimum)

### CO[C@H](C=O)[C@@H](NO)c1nnc(C#N)[nH]1, C7H9N5O3

Rotational constants (GHz): 0.970, 0.380, 0.334

24
C7H9N5O3
N 1.174 -1.291 0.885
C -2.195 -1.374 -1.716
H 0.068 2.826 -0.539
H -0.395 2.242 3.091
O 1.721 2.223 -1.543
C -0.436 -0.502 -0.842
H -0.646 -2.601 -0.870
C 0.917 2.136 -0.649
H 1.354 2.021 2.842
H 0.448 3.186 1.849
N -1.199 0.477 -1.267
O 1.045 -2.622 0.351
N -3.879 -3.164 -2.500
H 0.421 -1.221 1.562
H 1.912 -3.001 0.510
C 0.905 -0.337 -0.187
C 1.042 1.054 0.421
H 2.055 1.119 0.837
O 0.082 1.177 1.441
C -3.138 -2.345 -2.156
C 0.398 2.216 2.350
H 1.689 -0.449 -0.937
N -1.022 -1.696 -1.105
N -2.322 -0.073 -1.828

### OCCN(OC#COC(F)(F)F)c1onc(CO)c1Cl, C9H8ClF3N2O5

Rotational constants (GHz): 0.576, 0.130, 0.120

28
C9H8ClF3N2O5
O -2.385 -0.434 -0.513
C 2.211 2.461 0.204
C 1.116 2.049 -0.049
N -2.865 -1.270 -1.518
H -1.986 0.876 1.534
F 3.414 2.932 2.574
N -0.301 0.308 0.359
H -0.370 1.311 2.151
C -0.621 -1.234 -1.567
H -1.532 -2.220 -4.197
H -1.380 -0.603 3.400
C 3.701 3.611 1.477
O -1.342 -3.926 -3.026
F 2.989 4.726 1.480
C -1.816 -1.732 -2.150
O 3.463 2.865 0.345
H -3.007 -2.868 -3.468
H 0.965 -1.066 1.931
H -0.390 -3.806 -3.023
C -1.038 -0.437 -0.553
C -1.951 -2.679 -3.299
O 0.467 -1.086 2.753
C -0.955 0.542 1.652
F 4.980 3.908 1.465
H -1.375 -1.556 1.918
O -0.102 1.642 -0.285
Cl 0.977 -1.565 -2.046
C -0.868 -0.746 2.451

### CC(=O)CCC#CB(O)O, C6H9BO3

Rotational constants (GHz): 4.185, 0.380, 0.351

19
C6H9BO3
C 0.252 -1.731 -2.019
H -0.173 2.461 4.654
H 0.922 -1.234 -0.068
H -0.506 4.309 1.917
H 0.526 -3.688 -2.830
H -0.811 -1.306 -0.218
H 0.955 0.860 -1.475
O -0.432 3.915 2.786
C 0.151 -3.231 -1.920
B -0.223 2.567 2.732
C 0.057 0.546 -0.943
C -0.046 1.267 0.321
H 0.694 -3.605 -1.053
O 0.441 -1.168 -3.075
O -0.098 1.879 3.894
H -0.782 0.806 -1.588
H -0.897 -3.504 -1.788
C -0.126 1.818 1.399
C 0.093 -0.962 -0.726